## Conformers, computed (gas phase, atoms numbered as in the SMILES, hydrogens last, machine-learned potential, ±0.4 kJ/mol)

### CC(C)(C)[C@H]1CCC[C@H](OP(=O)(O)O)C1

conformer	shape	ΔE (kJ/mol)
1	C1-C2-C5-C6 177°; C8-C9-O10-P11 163°; C9-O10-P11-O12 -32°; O10-P11-O13-H33 -163°; O10-P11-O14-H34 93°; C2 on C5 equatorial; O10 on C9 axial	0.00
2	C1-C2-C5-C6 177°; C8-C9-O10-P11 146°; C9-O10-P11-O12 51°; O10-P11-O13-H33 156°; O10-P11-O14-H34 -109°; C2 on C5 equatorial; O10 on C9 axial	0.28
3	C1-C2-C5-C6 -62°; C8-C9-O10-P11 159°; C9-O10-P11-O12 60°; O10-P11-O13-H33 154°; O10-P11-O14-H34 -118°; C2 on C5 equatorial; O10 on C9 axial	0.37
4	C1-C2-C5-C6 177°; C8-C9-O10-P11 96°; C9-O10-P11-O12 -50°; O10-P11-O13-H33 106°; O10-P11-O14-H34 -157°; C2 on C5 equatorial; O10 on C9 axial	0.85
5	C1-C2-C5-C6 59°; C8-C9-O10-P11 115°; C9-O10-P11-O12 53°; O10-P11-O13-H33 156°; O10-P11-O14-H34 -109°; C2 on C5 equatorial; O10 on C9 axial	1.26

### O=C1OC[C@H](c2ccccc2)[C@@H]1CO

conformer	shape	ΔE (kJ/mol)
1	C4-C5-C6-C7 144°; C5-C12-C13-O14 175°; C12-C13-O14-H26 58°; hydrogen bond O14-H···O1 2.13 Å	0.00
2	C4-C5-C6-C7 -36°; C5-C12-C13-O14 67°; C12-C13-O14-H26 -177°	6.00
3	C4-C5-C6-C7 -33°; C5-C12-C13-O14 -75°; C12-C13-O14-H26 -67°; hydrogen bond O14-H···O1 2.26 Å	10.05
4	C4-C5-C6-C7 136°; C5-C12-C13-O14 -62°; C12-C13-O14-H26 -158°	10.08
5	C4-C5-C6-C7 7°; C5-C12-C13-O14 -179°; C12-C13-O14-H26 46°; hydrogen bond O14-H···O1 2.18 Å	12.03

### C[C@H](C(C)(C)C)[C@@]12CCC[C@@H]1C2

conformer	shape	ΔE (kJ/mol)
1	C1-C2-C3-C4 -167°; C1-C2-C7-C8 70°	0.00
2	C1-C2-C3-C4 71°; C1-C2-C7-C8 -147°	5.62
3	C1-C2-C3-C4 177°; C1-C2-C7-C8 62°	13.79

### C=CN(N(B(O)O)c1nnon1)C(C)(C)CC/C=N/O

conformer	shape	ΔE (kJ/mol)
1	C1-C2-N3-N4 1°; C2-N3-N4-B5 86°; N3-N4-B5-O6 -173°; N4-B5-O6-H24 2°; N4-B5-O7-H25 -179°; hydrogen bond O6-H···N9 1.98 Å	0.00
2	C1-C2-N3-N4 3°; C2-N3-N4-B5 83°; N3-N4-B5-O6 10°; N4-B5-O6-H24 -179°; N4-B5-O7-H25 3°; hydrogen bond O7-H···N12 1.96 Å	2.03
3	C1-C2-N3-N4 -8°; C2-N3-N4-B5 99°; N3-N4-B5-O6 3°; N4-B5-O6-H24 -5°; N4-B5-O7-H25 2°; hydrogen bond O7-H···N12 1.99 Å	5.48
4	C1-C2-N3-N4 14°; C2-N3-N4-B5 57°; N3-N4-B5-O6 21°; N4-B5-O6-H24 -170°; N4-B5-O7-H25 -172°	29.64
5	C1-C2-N3-N4 1°; C2-N3-N4-B5 85°; N3-N4-B5-O6 -4°; N4-B5-O6-H24 179°; N4-B5-O7-H25 177°	31.40